## Calculated enthalpies of isomers (gas phase, 298.15 K)

### C9H12ClN (±0.02 eV)

{"isomer": "CC(C)(C)c1cnccc1Cl", "delta_h_relative_to_the_lowest_isomer_listed_ev": 0.341}
{"isomer": "CC(C)(C)c1ccncc1Cl", "delta_h_relative_to_the_lowest_isomer_listed_ev": 0.325}
{"isomer": "CC(C)(C)c1ncccc1Cl", "delta_h_relative_to_the_lowest_isomer_listed_ev": 0.283}
{"isomer": "CC(C)(C)c1ccc(Cl)nc1", "delta_h_relative_to_the_lowest_isomer_listed_ev": 0.139}
{"isomer": "CC(C)(C)c1ccc(Cl)cn1", "delta_h_relative_to_the_lowest_isomer_listed_ev": 0.119}
{"isomer": "CC(C)(C)c1ccnc(Cl)c1", "delta_h_relative_to_the_lowest_isomer_listed_ev": 0.092}
{"isomer": "CC(C)(C)c1cc(Cl)ccn1", "delta_h_relative_to_the_lowest_isomer_listed_ev": 0.074}
{"isomer": "CC(C)(C)c1cccc(Cl)n1", "delta_h_relative_to_the_lowest_isomer_listed_ev": 0.000}

### C10H16N2OS (±0.01 eV)

{"isomer": "CO/C(CN(C)C)=N\\Cc1cccs1", "delta_h_relative_to_the_lowest_isomer_listed_ev": 0.126}
{"isomer": "CO/C(CN(C)C)=N/Cc1cccs1", "delta_h_relative_to_the_lowest_isomer_listed_ev": 0.000}

### C10H19N3O2 (±0.011 eV)

{"isomer": "C[C@]12NCCC[C@@H]1C[C@@H](C(=O)O)NCN2", "delta_h_relative_to_the_lowest_isomer_listed_ev": 0.191}
{"isomer": "C[C@]12NCCC[C@@H]1C[C@H](C(=O)O)NCN2", "delta_h_relative_to_the_lowest_isomer_listed_ev": 0.130}
{"isomer": "C[C@]12NCCC[C@H]1C[C@H](C(=O)O)NCN2", "delta_h_relative_to_the_lowest_isomer_listed_ev": 0.086}
{"isomer": "C[C@]12NCCC[C@H]1C[C@@H](C(=O)O)NCN2", "delta_h_relative_to_the_lowest_isomer_listed_ev": 0.000}